Acidities of C#Cc1cc2cccc(C3CC3)c2[nH]1, calculated (gas phase, 298.15 K, ±0.6 kcal/mol)

ion formed: atom, deprotonation enthalpy (kcal/mol)
- C#Cc1cc2cccc(C3CC3)c2[n-]1: N, 342.5
- [C-]#Cc1cc2cccc(C3CC3)c2[nH]1: C, 364.8